# Enthalpies of isomers, calculated (gas phase, 298.15 K)

## C13H15NO2S (±1.1 kJ/mol)

isomer,enthalpy above the lowest of these (kJ/mol)
CS[C@@H]1C=CCC[C@H]1c1ccc([N+](=O)[O-])cc1,2.0
CS[C@@H]1C=CCC[C@@H]1c1ccc([N+](=O)[O-])cc1,0.0

## C15H25NO6P2 (±1.4 kJ/mol)

isomer,enthalpy above the lowest of these (kJ/mol)
C[C@@H]1C[C@H](P(C)C)[C@@H]2[C@@H]([N+](=O)[O-])[C@@H]([P@@](C)CC(=O)O)C[C@@]21C(=O)O,0.0
C[C@@H]1C[C@@H](P(C)C)[C@@H]2[C@@H]([N+](=O)[O-])[C@H]([P@](C)CC(=O)O)C[C@@]21C(=O)O,0.3
C[C@@H]1C[C@@H](P(C)C)[C@H]2[C@H]([N+](=O)[O-])[C@@H]([P@@](C)CC(=O)O)C[C@@]21C(=O)O,61.4
C[C@@H]1C[C@H](P(C)C)[C@@H]2[C@H]([N+](=O)[O-])[C@H]([P@@](C)CC(=O)O)C[C@@]21C(=O)O,23.0

## C9H13NO3 (±1 kJ/mol)

isomer,enthalpy above the lowest of these (kJ/mol)
CC(=O)N[C@@H]1C(=O)OC[C@@H]1C1CC1,0.0
CC(=O)N[C@@H]1C(=O)OC[C@H]1C1CC1,3.7

## C10H12FNO (±2 kJ/mol)

isomer,enthalpy above the lowest of these (kJ/mol)
CN(CF)C(=O)Cc1ccccc1,0.0
CN(C)C(=O)Cc1ccc(F)cc1,12.2
CN(Cc1ccccc1)C(=O)CF,29.9
CC(=O)N(C)Cc1ccc(F)cc1,1.6

## C9H14O (±0.8 kJ/mol)

isomer,enthalpy above the lowest of these (kJ/mol)
C=CC/C=C\C=C\COC,5.0
C=CC/C=C/C=C/COC,0.0
C=CC/C=C\C=C/COC,12.4
C=CC/C=C/C=C\COC,6.3

## C12H16O2S (±1 kJ/mol)

isomer,enthalpy above the lowest of these (kJ/mol)
C=C[C@@H](OC/C=C\CCO)c1cccs1,3.2
C=C[C@@H](OC/C=C/CCO)c1cccs1,0.0